## Computed geometry (isolated molecules, Å, at the energy minimum)

27
C10H12N2O3
C 2.814 -0.766 1.292
C -2.654 1.322 -1.563
H -4.029 -0.231 -2.052
H 0.182 -2.844 1.693
H 4.493 1.303 1.638
C -4.066 0.769 -1.623
C 0.860 0.102 0.170
H -4.655 1.702 -3.320
O -2.305 2.353 -2.063
H -1.710 -2.163 0.710
C 2.075 -1.874 1.714
H -4.981 2.538 -1.985
H 0.408 0.875 -0.425
H 2.564 -2.630 2.311
C 2.202 0.218 0.518
C 0.106 -1.000 0.587
C -1.305 -1.243 0.301
H 4.940 0.407 0.163
H -4.423 0.632 -0.603
N -2.209 -0.598 -0.341
N -4.983 1.602 -2.368
O 4.108 -0.738 1.682
O -1.705 0.604 -0.886
H 2.752 1.082 0.181
C 4.891 0.363 1.252
C 0.746 -1.982 1.363
H 5.883 0.197 1.655

Structure: COc1ccc(/C=N\OC(=O)CN)cc1

26
C10H11NO3S
H 4.434 -1.647 -0.398
O -3.157 -1.628 -2.236
C 2.216 0.884 1.729
H 3.824 -2.676 0.923
C 2.667 -0.259 1.063
H 0.601 2.238 2.014
C 0.070 0.703 0.602
O 3.930 -0.647 1.350
C 0.537 -0.440 -0.056
H -0.098 -0.964 -0.749
H 5.435 -1.937 1.042
H -1.410 2.218 1.026
C -4.483 0.235 -1.523
S -4.385 1.678 -2.619
N -2.305 0.993 -0.202
H -5.299 -0.373 -1.899
C 1.823 -0.917 0.171
C -1.251 1.307 0.458
H -4.685 0.556 -0.507
H 2.883 1.383 2.418
C 0.941 1.351 1.496
C -3.242 -0.611 -1.612
H 2.149 -1.801 -0.354
C 4.422 -1.797 0.682
O -2.121 -0.192 -0.945
H -3.495 2.342 -1.874

Structure: COc1ccc(/C=N\OC(=O)CS)cc1

29
C10H12BNO5
C 1.362 -0.422 -1.832
H -5.605 -2.335 0.154
C -0.091 -0.689 -1.518
H -0.810 0.988 -2.653
H -4.106 -2.302 1.107
H 2.951 3.906 1.541
O -4.122 -1.298 -0.709
O 3.298 3.893 2.439
C 1.808 0.853 -1.161
H -3.197 0.562 -2.135
C -0.468 -1.748 -0.708
H -2.066 -2.830 0.223
O 2.252 0.559 0.106
N 2.590 1.712 0.840
H -4.222 -3.337 -0.338
O 1.756 1.950 -1.628
H 4.113 3.183 4.616
C -2.788 -1.154 -0.929
H 0.288 -2.404 -0.297
H 1.978 -1.251 -1.491
C -1.810 -1.993 -0.408
C -1.088 0.148 -2.030
C -4.523 -2.384 0.102
H 3.083 0.356 2.307
O 3.893 2.376 4.145
H 1.506 -0.283 -2.902
C -2.420 -0.079 -1.742
C 3.017 1.398 2.002
B 3.420 2.626 2.900

Structure: COc1ccc(CC(=O)O/N=C/B(O)O)cc1

29
C10H12BNO5
C 2.170 0.803 1.518
H -1.780 -1.901 1.183
C 4.365 1.659 1.323
O -0.711 -2.947 -1.625
O -4.160 2.002 -2.858
H 4.344 1.722 0.234
O -1.955 -1.163 -1.388
C -3.142 0.677 -1.031
H 0.705 1.747 2.752
H 3.420 -0.365 0.202
C 0.901 0.919 2.086
H 1.672 -2.006 -0.300
O 3.064 1.766 1.867
H -3.564 1.376 -0.317
C 2.447 -0.253 0.655
C 0.185 -1.084 0.935
H 4.841 0.724 1.623
H -4.292 2.113 -3.802
B -3.394 0.917 -2.578
C 1.452 -1.187 0.373
H -1.063 0.090 2.226
C -0.078 -0.014 1.791
H -0.522 -3.115 0.874
C -0.875 -2.117 0.624
H -2.393 -0.595 -3.229
C -1.159 -2.150 -0.853
H 4.926 2.496 1.723
O -2.913 0.139 -3.570
N -2.491 -0.252 -0.439

Structure: COc1ccc(CC(=O)O/N=C\B(O)O)cc1

28
C11H11NO5
H 1.571 2.992 -0.734
C 2.547 -0.166 -0.019
H -4.107 -2.744 -0.630
H -1.013 0.944 2.615
H -4.065 0.658 -0.540
C 4.417 0.571 -1.954
H -0.027 -0.424 3.168
O -2.334 -0.232 0.905
C -4.967 -1.222 -1.325
O 3.432 1.504 -1.552
H 3.961 -0.323 -2.381
C 2.538 1.091 -0.618
H 5.011 1.072 -2.711
H 1.585 -1.463 1.386
C 1.577 -0.481 0.929
H 3.293 -0.902 -0.277
C -0.465 0.059 2.297
C 1.560 2.021 -0.261
N -3.172 -1.081 0.194
O -4.834 -2.548 -1.240
C 0.599 0.436 1.292
O -5.795 -0.691 -2.010
H 5.058 0.288 -1.117
C 0.601 1.691 0.681
C -4.007 -0.423 -0.504
H -0.155 2.418 0.947
C -1.417 -0.928 1.679
O -1.393 -2.114 1.780

Structure: COc1ccc(CC(=O)O/N=C/C(=O)O)cc1

28
C11H11NO5
N 1.908 -1.805 -2.542
O -1.099 2.869 1.650
C 0.356 -0.991 1.157
H -2.584 0.693 0.951
H -3.111 2.597 2.083
H 1.557 -2.686 1.765
C 0.668 1.349 1.691
O 2.879 -2.963 -0.401
C -0.994 -0.742 0.962
O -0.336 0.213 -2.198
C 1.826 -2.426 -0.296
C 0.945 -2.358 0.928
O -0.071 0.503 -4.379
O 1.196 -1.745 -1.330
H 0.050 -0.334 -1.497
C -1.530 0.537 1.120
H -2.730 2.909 0.369
C 1.416 -1.008 -3.411
H -2.585 4.214 1.567
H 2.239 -0.094 1.691
C -0.694 1.587 1.479
H 1.914 -1.040 -4.369
C 0.264 -0.036 -3.360
H 0.148 -3.091 0.790
H -1.652 -1.553 0.674
C -2.464 3.149 1.399
C 1.182 0.077 1.530
H 1.300 2.178 1.975

Structure: COc1ccc(CC(=O)O/N=C\C(=O)O)cc1